## Isomers (computed, gas phase, 298.15 K)

### C12H23N (±1 kJ/mol)

{"isomer": "CN(C)[C@@H]1CCC[C@H]2CCC[C@@H]2C1", "delta_h_relative_to_the_lowest_isomer_listed_kj_per_mol": 5}
{"isomer": "CN(C)[C@@H]1CCC[C@@H]2CCC[C@H]2C1", "delta_h_relative_to_the_lowest_isomer_listed_kj_per_mol": 4}
{"isomer": "CN(C)[C@@H]1CCC[C@@H]2CCC[C@@H]2C1", "delta_h_relative_to_the_lowest_isomer_listed_kj_per_mol": 1}
{"isomer": "CN(C)[C@@H]1CCC[C@H]2CCC[C@H]2C1", "delta_h_relative_to_the_lowest_isomer_listed_kj_per_mol": 0}

### C7H16N2 (±1.7 kJ/mol)

{"isomer": "C=CCCC(CN)CN", "delta_h_relative_to_the_lowest_isomer_listed_kj_per_mol": 89}
{"isomer": "C=C(C)CC(CN)CN", "delta_h_relative_to_the_lowest_isomer_listed_kj_per_mol": 71}
{"isomer": "CC(C)(C)C/C=N/CN", "delta_h_relative_to_the_lowest_isomer_listed_kj_per_mol": 42}
{"isomer": "C/N=C(\\N)CC(C)(C)C", "delta_h_relative_to_the_lowest_isomer_listed_kj_per_mol": 0}

### C9H10BNO4 (±3 kJ/mol)

{"isomer": "CC(=O)OCBc1ccc([N+](=O)[O-])cc1", "delta_h_relative_to_the_lowest_isomer_listed_kj_per_mol": 655}
{"isomer": "O=[N+]([O-])c1ccc([C@@H]2C[C@H]2B(O)O)cc1", "delta_h_relative_to_the_lowest_isomer_listed_kj_per_mol": 395}
{"isomer": "O=C(CCC(=O)c1ccncc1)B(O)O", "delta_h_relative_to_the_lowest_isomer_listed_kj_per_mol": 125}
{"isomer": "N#Cc1ccc(CC(O)(O)B(O)O)cc1", "delta_h_relative_to_the_lowest_isomer_listed_kj_per_mol": 94}
{"isomer": "CC(=O)c1cccc(C(N)=O)c1B(O)O", "delta_h_relative_to_the_lowest_isomer_listed_kj_per_mol": 0}

### C15H22N2O (±1.2 kJ/mol)

{"isomer": "c1cc(OC[C@@H]2CN[C@@H]3CCCC[C@H]3C2)ccn1", "delta_h_relative_to_the_lowest_isomer_listed_kj_per_mol": 26}
{"isomer": "c1cc(OC[C@@H]2CN[C@@H]3CCCC[C@@H]3C2)ccn1", "delta_h_relative_to_the_lowest_isomer_listed_kj_per_mol": 15}
{"isomer": "c1cc(OC[C@@H]2CN[C@H]3CCCC[C@H]3C2)ccn1", "delta_h_relative_to_the_lowest_isomer_listed_kj_per_mol": 7}
{"isomer": "c1cc(OC[C@@H]2CN[C@H]3CCCC[C@@H]3C2)ccn1", "delta_h_relative_to_the_lowest_isomer_listed_kj_per_mol": 0}

### C16H25N5O3 (±1.4 kJ/mol)

{"isomer": "CO[C@@H]1[C@@H](N)CCO[C@H]1/C(=C\\N1CCCc2cnnnc21)CCO", "delta_h_relative_to_the_lowest_isomer_listed_kj_per_mol": 20}
{"isomer": "CO[C@@H]1[C@@H](N)CCO[C@H]1/C(=C/N1CCCc2cnnnc21)CCO", "delta_h_relative_to_the_lowest_isomer_listed_kj_per_mol": 10}
{"isomer": "CO[C@@H]1[C@@H](/C(=C\\N2CCCc3cnnnc32)CCO)OCC[C@@H]1N", "delta_h_relative_to_the_lowest_isomer_listed_kj_per_mol": 6}
{"isomer": "CO[C@@H]1[C@@H](/C(=C/N2CCCc3cnnnc32)CCO)OCC[C@@H]1N", "delta_h_relative_to_the_lowest_isomer_listed_kj_per_mol": 0}

### C11H16 (±0.9 kJ/mol)

{"isomer": "C=C(C)/C(=C\\C1CC1)C1CC1", "delta_h_relative_to_the_lowest_isomer_listed_kj_per_mol": 1}
{"isomer": "C=C(C)/C(=C/C1CC1)C1CC1", "delta_h_relative_to_the_lowest_isomer_listed_kj_per_mol": 0}

### C10H15NO (±0.9 kJ/mol)

{"isomer": "C=C(C)[C@@H]1NC(=O)[C@@H]1C1CCC1", "delta_h_relative_to_the_lowest_isomer_listed_kj_per_mol": 3}
{"isomer": "C=C(C)[C@@H]1NC(=O)[C@H]1C1CCC1", "delta_h_relative_to_the_lowest_isomer_listed_kj_per_mol": 0}

### C10H13NO3 (±3 kJ/mol)

{"isomer": "C=C[C@@H](CC#N)OC/C=C/CC(=O)O", "delta_h_relative_to_the_lowest_isomer_listed_kj_per_mol": 144}
{"isomer": "Nc1ccc(C(O)(O)C[C@@H]2CO2)cc1", "delta_h_relative_to_the_lowest_isomer_listed_kj_per_mol": 99}
{"isomer": "CC(=O)Nc1cccc(OCO)c1C", "delta_h_relative_to_the_lowest_isomer_listed_kj_per_mol": 0}